**Isomers of C13H19N3O2 (computed, isolated molecules, 298.15 K, machine-learned potential, ±0.3 kcal/mol)**

| isomer | relative enthalpy (kcal/mol) |
| --- | --- |
| C[C@@H](CCc1cccnc1)[C@@H]1COCN1/C=N\O | 3.0 |
| C[C@@H](CCc1cccnc1)[C@H]1COCN1/C=N\O | 2.3 |
| C[C@@H](CCc1cccnc1)[C@@H]1COCN1/C=N/O | 1.4 |
| C[C@@H](CCc1cccnc1)[C@H]1COCN1/C=N/O | 0.0 |